**Computed conformers (gas phase, atoms numbered as in the SMILES, hydrogens last, ±0.1 kcal/mol)**

COB(OCCC(F)(F)F)n1nnnc1F

{"conformer": "1", "shape": "C1-O2-B3-O4 -170°; O2-B3-O4-C5 10°; B3-O4-C5-C6 105°; O4-C5-C6-C7 -73°; C5-C6-C7-F8 -177°", "energy_above_the_lowest_kcal_per_mol": 0.00}
{"conformer": "2", "shape": "C1-O2-B3-O4 177°; O2-B3-O4-C5 -1°; B3-O4-C5-C6 -178°; O4-C5-C6-C7 -179°; C5-C6-C7-F8 -60°", "energy_above_the_lowest_kcal_per_mol": 0.68}
{"conformer": "3", "shape": "C1-O2-B3-O4 171°; O2-B3-O4-C5 163°; B3-O4-C5-C6 128°; O4-C5-C6-C7 178°; C5-C6-C7-F8 61°", "energy_above_the_lowest_kcal_per_mol": 5.73}

NCNCN

{"conformer": "1", "shape": "H6-N1-C2-N3 167°; N1-C2-N3-C4 82°; C2-N3-C4-N5 -54°; N3-C4-N5-H13 -71°", "energy_above_the_lowest_kcal_per_mol": 0.00}
{"conformer": "2", "shape": "H6-N1-C2-N3 -170°; N1-C2-N3-C4 60°; C2-N3-C4-N5 -75°; N3-C4-N5-H13 51°", "energy_above_the_lowest_kcal_per_mol": 0.37}
{"conformer": "3", "shape": "H6-N1-C2-N3 -67°; N1-C2-N3-C4 -175°; C2-N3-C4-N5 80°; N3-C4-N5-H13 47°", "energy_above_the_lowest_kcal_per_mol": 0.84}
{"conformer": "4", "shape": "H6-N1-C2-N3 49°; N1-C2-N3-C4 -177°; C2-N3-C4-N5 176°; N3-C4-N5-H13 68°", "energy_above_the_lowest_kcal_per_mol": 0.88}
{"conformer": "5", "shape": "H6-N1-C2-N3 -176°; N1-C2-N3-C4 177°; C2-N3-C4-N5 176°; N3-C4-N5-H13 68°", "energy_above_the_lowest_kcal_per_mol": 0.97}

C[S@@](=O)NC(=O)NBr

{"conformer": "1", "shape": "C1-S2-N4-C5 82°; S2-N4-C5-O6 -20°; N4-C5-N7-Br8 27°", "energy_above_the_lowest_kcal_per_mol": 0.00}
{"conformer": "2", "shape": "C1-S2-N4-C5 177°; S2-N4-C5-O6 -154°; N4-C5-N7-Br8 168°; hydrogen bond N7-H···O3 2.18 Å", "energy_above_the_lowest_kcal_per_mol": 0.76}
{"conformer": "3", "shape": "C1-S2-N4-C5 160°; S2-N4-C5-O6 153°; N4-C5-N7-Br8 166°", "energy_above_the_lowest_kcal_per_mol": 0.92}
{"conformer": "4", "shape": "C1-S2-N4-C5 157°; S2-N4-C5-O6 140°; N4-C5-N7-Br8 -48°", "energy_above_the_lowest_kcal_per_mol": 1.36}
{"conformer": "5", "shape": "C1-S2-N4-C5 84°; S2-N4-C5-O6 -23°; N4-C5-N7-Br8 163°", "energy_above_the_lowest_kcal_per_mol": 1.89}

C=C[C@@H](Cl)C[C@@H](C=C)B(O)O

{"conformer": "1", "shape": "C1-C2-C3-Cl4 120°; C2-C3-C5-C6 65°; C3-C5-C6-C7 62°; C5-C6-C7-C8 -135°; C5-C6-B9-O10 28°", "energy_above_the_lowest_kcal_per_mol": 0.00}
{"conformer": "2", "shape": "C1-C2-C3-Cl4 123°; C2-C3-C5-C6 -47°; C3-C5-C6-C7 -180°; C5-C6-C7-C8 -125°; C5-C6-B9-O10 109°", "energy_above_the_lowest_kcal_per_mol": 3.94}
{"conformer": "3", "shape": "C1-C2-C3-Cl4 119°; C2-C3-C5-C6 65°; C3-C5-C6-C7 62°; C5-C6-C7-C8 -127°; C5-C6-B9-O10 129°", "energy_above_the_lowest_kcal_per_mol": 4.38}
{"conformer": "4", "shape": "C1-C2-C3-Cl4 121°; C2-C3-C5-C6 66°; C3-C5-C6-C7 169°; C5-C6-C7-C8 -129°; C5-C6-B9-O10 140°", "energy_above_the_lowest_kcal_per_mol": 4.79}

C=C[C@@H](Cl)C[C@H](C=C)B(O)O

{"conformer": "1", "shape": "C1-C2-C3-Cl4 119°; C2-C3-C5-C6 61°; C3-C5-C6-C7 177°; C5-C6-C7-C8 122°; C5-C6-B9-O10 54°", "energy_above_the_lowest_kcal_per_mol": 0.00}
{"conformer": "2", "shape": "C1-C2-C3-Cl4 118°; C2-C3-C5-C6 65°; C3-C5-C6-C7 -176°; C5-C6-C7-C8 -10°; C5-C6-B9-O10 -149°", "energy_above_the_lowest_kcal_per_mol": 0.58}
{"conformer": "3", "shape": "C1-C2-C3-Cl4 122°; C2-C3-C5-C6 66°; C3-C5-C6-C7 -179°; C5-C6-C7-C8 126°; C5-C6-B9-O10 44°", "energy_above_the_lowest_kcal_per_mol": 1.17}
{"conformer": "4", "shape": "C1-C2-C3-Cl4 -4°; C2-C3-C5-C6 172°; C3-C5-C6-C7 -166°; C5-C6-C7-C8 125°; C5-C6-B9-O10 -132°", "energy_above_the_lowest_kcal_per_mol": 3.75}
{"conformer": "5", "shape": "C1-C2-C3-Cl4 121°; C2-C3-C5-C6 64°; C3-C5-C6-C7 56°; C5-C6-C7-C8 102°; C5-C6-B9-O10 -43°", "energy_above_the_lowest_kcal_per_mol": 3.81}

O=S(=O)(Nc1ccnnc1)c1ccc2ccccc2n1

{"conformer": "1", "shape": "O1-S2-N4-C5 -57°; S2-N4-C5-C6 49°; O1-S2-C11-C12 -27°", "energy_above_the_lowest_kcal_per_mol": 0.00}
{"conformer": "2", "shape": "O1-S2-N4-C5 172°; S2-N4-C5-C6 46°; O1-S2-C11-C12 104°", "energy_above_the_lowest_kcal_per_mol": 0.00}
{"conformer": "3", "shape": "O1-S2-N4-C5 171°; S2-N4-C5-C6 46°; O1-S2-C11-C12 108°", "energy_above_the_lowest_kcal_per_mol": 0.01}
{"conformer": "4", "shape": "O1-S2-N4-C5 -173°; S2-N4-C5-C6 122°; O1-S2-C11-C12 -111°", "energy_above_the_lowest_kcal_per_mol": 1.05}